Acidities (calculated, gas phase, 298.15 K, machine-learned potential, ±0.5 kcal/mol)

COCC(O)CC(=O)OC

ion formed: atom; deprotonation enthalpy (kcal/mol)
COCC(O)[CH-]C(=O)OC: C; 363.7
COCC([O-])CC(=O)OC: O; 368.2

C#CC1CCCC1C(=O)OC

C#CC1CCC[C-]1C(=O)OC: C; 367.5
[C-]#CC1CCCC1C(=O)OC: C; 375.2

COOCCC(=O)O

COOCCC(=O)[O-]: O; 341.0
COOC[CH-]C(=O)O: C; 358.8

N#CCC(=O)C(=O)CCCl

N#C[CH-]C(=O)C(=O)CCCl: C; 322.4
N#CCC(=O)C(=O)[CH-]CCl: C; 330.0